# Bonds broken and formed, computed (isolated molecules, 298.15 K, bond dissociation enthalpies in kJ/mol, ±2 kJ/mol)

N#CCS(=O)(=O)NCO + hydrogen sulfide, S → OCS + N#CCS(N)(=O)=O: ΔH 16.3 kJ/mol
  broken: C-N in N#CCS(=O)(=O)NCO 393.2, S-H in hydrogen sulfide, S 380.5
  formed: C-S in OCS 304.6, N-H in N#CCS(N)(=O)=O 452.8